Deprotonation enthalpies (computed, isolated molecules, 298.15 K, from a machine-learned potential, ±0.5 kcal/mol):

CCCC(=O)NCSC

ion formed: atom | deprotonation enthalpy (kcal/mol)
CCCC(=O)[N-]CSC: N | 353.1
CC[CH-]C(=O)NCSC: C | 371.2

CCc1ccc(C(N)=O)o1

CCc1ccc(C([NH-])=O)o1: N | 358.2

CC(=O)NCC(F)C(=O)NCF

CC(=O)NCC(F)C(=O)[N-]CF: N | 339.0
CC(=O)[N-]CC(F)C(=O)NCF: N | 340.5
CC(=O)NC[C-](F)C(=O)NCF: C | 355.3
[CH2-]C(=O)NCC(F)C(=O)NCF: C | 357.6

CC(=O)OC1CCCC(N)C1

[CH2-]C(=O)OC1CCCC(N)C1: C | 370.2
CC(=O)OC1CCCC([NH-])C1: N | 390.4

N#Cc1nnc(S)c(CN)c1F

N#Cc1nnc([S-])c(CN)c1F: S | 313.1

CS(=O)(=O)c1nc(C#N)cc(C(N)=O)n1

CS(=O)(=O)c1nc(C#N)cc(C([NH-])=O)n1: N | 336.8
[CH2-]S(=O)(=O)c1nc(C#N)cc(C(N)=O)n1: C | 350.8